Reaction thermochemistry, calculated (gas phase, 298.15 K, ±0.4 to 0.9 kcal/mol)

reaction                                                                                               type                                                 reaction enthalpy (kcal/mol)  Gibbs energy of reaction (kcal/mol)
CC(=O)NCC(=O)N(C)CO + ClCl (chlorine) → CC(=O)NC(Cl)C(=O)N(C)CO + Cl (hydrogen chloride)               chlorination of a saturated carbon                   -27.7                         -27.3
CC(=O)NCC(=O)N(C)CO + O (water) → CC(=O)NCC(=O)O + CNCO                                                hydrolysis of the C(=O)-N bond                       8.6                           6.3
CC(=O)NCC(=O)N(C)CO → CC(=O)NCC(=O)N(C)C=O + [H][H] (hydrogen)                                         loss of hydrogen from the alcohol                    10.3                          1.1
CC(=O)NCC(=O)N(C)CO + ClCl (chlorine) → CC(=O)NCC(=O)N(C)C(O)Cl + Cl (hydrogen chloride)               chlorination of a saturated carbon                   -31.0                         -30.3
CC(=O)NCC(=O)N(C)CO + C (methane) → CCNC(C)=O + CN(C=O)CO                                              exchange of groups with methane                      9.3                           6.2
CC(=O)NCC(=O)N(C)CO + C (methane) → CC (ethane) + CN(CO)C(=O)CNC=O                                     exchange of groups with methane                      9.9                           9.0
CC(=O)NCC(=O)N(C)CO + O (water) → CC(=O)O (acetic acid) + CN(CO)C(=O)CN                                hydrolysis of the C(=O)-N bond                       7.2                           5.8
CC1CC(Br)C(=O)O1 + ClCl (chlorine) → CC1CC(Cl)(Br)C(=O)O1 + Cl (hydrogen chloride)                     chlorination of a saturated carbon                   -24.5                         -23.8
CC1CC(Br)C(=O)O1 → CC1C=CC(=O)O1 + Br (hydrogen bromide)                                               loss of hydrogen bromide                             10.9                          0.2
CC1CC(Br)C(=O)O1 + Cl (hydrogen chloride) → CC1CC(Cl)C(=O)O1 + Br (hydrogen bromide)                   exchange of bromine for chlorine                     2.5                           2.5
CC1CC(Br)C(=O)O1 + N (ammonia) → CC1CC(N)C(=O)O1 + Br (hydrogen bromide)                               exchange of bromine for amino                        1.1                           1.5
CC1CC(Br)C(=O)O1 + ClCl (chlorine) → O=C1OC(CCl)CC1Br + Cl (hydrogen chloride)                         chlorination of a saturated carbon                   -26.4                         -26.0
COc1ccc(N(C)C)nc1 + ClCl (chlorine) → CN(C)c1ccc(OCCl)cn1 + Cl (hydrogen chloride)                     chlorination of a saturated carbon                   -30.3                         -29.6
COc1ccc(N(C)C)nc1 + O[N+](=O)[O-] (nitric acid) → COc1ccc(N(C)C)nc1[N+](=O)[O-] + O (water)            nitration of the aromatic ring with nitric acid      -26.1                         -25.2
COc1ccc(N(C)C)nc1 + ClCl (chlorine) → COc1ccc(N(C)CCl)nc1 + Cl (hydrogen chloride)                     chlorination of a saturated carbon                   -33.7                         -32.5
COc1ccc(N(C)C)nc1 + ClCl (chlorine) → COc1cnc(N(C)C)cc1Cl + Cl (hydrogen chloride)                     chlorination of the aromatic ring                    -28.2                         -27.6
COc1ccc(N(C)C)nc1 + O[N+](=O)[O-] (nitric acid) → COc1cnc(N(C)C)cc1[N+](=O)[O-] + O (water)            nitration of the aromatic ring with nitric acid      -24.3                         -23.1
COc1ccc(N(C)C)nc1 + ClCl (chlorine) → COc1ccc(N(C)C)nc1Cl + Cl (hydrogen chloride)                     chlorination of the aromatic ring                    -29.9                         -29.4
C1CCC2CCSCC2CSC1 + ClCl (chlorine) → ClC1CCCSCC2CSCCC12 + Cl (hydrogen chloride)                       chlorination of a saturated carbon                   -28.0                         -27.8
C1CCC2CCSCC2CSC1 + ClCl (chlorine) → ClC1SCCCCC2CCSCC21 + Cl (hydrogen chloride)                       chlorination of a saturated carbon                   -27.8                         -27.4
C1CCC2CCSCC2CSC1 + OO (hydrogen peroxide) → O=S1CCCCC2CCSCC2C1 + O (water)                             oxidation of the sulfur atom with hydrogen peroxide  -50.5                         -49.0
C1CCC2CCSCC2CSC1 + OO (hydrogen peroxide) → O=S1CCC2CCCCSCC2C1 + O (water)                             oxidation of the sulfur atom with hydrogen peroxide  -51.5                         -50.3
Cc1cccc(C#N)c1C + O (water) → Cc1cccc(C(N)=O)c1C                                                       addition of water to the C≡N bond                    -14.4                         -3.1
Cc1cccc(C#N)c1C + ClCl (chlorine) → Cc1cc(Cl)cc(C#N)c1C + Cl (hydrogen chloride)                       chlorination of the aromatic ring                    -28.4                         -28.0
Cc1cccc(C#N)c1C + ClCl (chlorine) → Cc1ccc(Cl)c(C#N)c1C + Cl (hydrogen chloride)                       chlorination of the aromatic ring                    -27.3                         -26.9
Cc1cccc(C#N)c1C + ClCl (chlorine) → Cc1cccc(C#N)c1CCl + Cl (hydrogen chloride)                         chlorination of a saturated carbon                   -26.0                         -25.3
Cc1cccc(C#N)c1C + ClCl (chlorine) → Cc1c(C#N)cccc1CCl + Cl (hydrogen chloride)                         chlorination of a saturated carbon                   -26.3                         -25.8
Cc1cccc(C#N)c1C + O[N+](=O)[O-] (nitric acid) → Cc1c(C#N)ccc([N+](=O)[O-])c1C + O (water)              nitration of the aromatic ring with nitric acid      -25.5                         -23.9
Cc1cccc(C#N)c1C + O[N+](=O)[O-] (nitric acid) → Cc1cc([N+](=O)[O-])cc(C#N)c1C + O (water)              nitration of the aromatic ring with nitric acid      -28.8                         -27.5
N#CC=CF + Cl (hydrogen chloride) → N#CC(Cl)CF                                                          addition of hydrogen chloride to the C=C bond        -7.1                          3.2
N#CC=CF + [H][H] (hydrogen) → N#CCCF                                                                   hydrogenation of the C=C bond                        -29.2                         -20.8
N#CC=CF + Br (hydrogen bromide) → N#CC(Br)CF                                                           addition of hydrogen bromide to the C=C bond         -9.9                          0.6
N#CC=CF + O (water) → NC(=O)C=CF                                                                       addition of water to the C≡N bond                    -19.1                         -8.9
N#CC=CF + O (water) → N#CC(O)CF                                                                        addition of water to the C=C bond                    -5.9                          5.2
N#CC=CF + O (water) → N#CCC(O)F                                                                        addition of water to the C=C bond                    -18.8                         -7.7
N#CC=CF + C (methane) → C#N (hydrogen cyanide) + CC=CF                                                 exchange of groups with methane                      7.0                           6.4
N#CC=CF + BrBr (bromine) → N#CC(Br)C(F)Br                                                              addition of bromine to the C=C bond                  -18.4                         -7.4
O=Cc1cccc(NCC2CC2)c1 + ClCl (chlorine) → O=Cc1cccc(NCC2CC2)c1Cl + Cl (hydrogen chloride)               chlorination of the aromatic ring                    -27.7                         -27.1
O=Cc1cccc(NCC2CC2)c1 + O (water) → OC(O)c1cccc(NCC2CC2)c1                                              hydration of the carbonyl group                      -2.5                          8.9
O=Cc1cccc(NCC2CC2)c1 + O[N+](=O)[O-] (nitric acid) → O=Cc1ccc([N+](=O)[O-])c(NCC2CC2)c1 + O (water)    nitration of the aromatic ring with nitric acid      -31.0                         -29.4
O=Cc1cccc(NCC2CC2)c1 + C (methane) → CC1CC1 (methylcyclopropane) + CNc1cccc(C=O)c1                     exchange of groups with methane                      5.2                           3.0
O=Cc1cccc(NCC2CC2)c1 + [H][H] (hydrogen) → CCCCNc1cccc(C=O)c1                                          opening of the three-membered ring with hydrogen     -35.0                         -27.1
O=Cc1cccc(NCC2CC2)c1 + ClCl (chlorine) → O=Cc1cc(Cl)cc(NCC2CC2)c1 + Cl (hydrogen chloride)             chlorination of the aromatic ring                    -29.0                         -28.5
O=Cc1cccc(NCC2CC2)c1 + ClCl (chlorine) → O=Cc1cccc(NC(Cl)C2CC2)c1 + Cl (hydrogen chloride)             chlorination of a saturated carbon                   -33.4                         -32.4
O=Cc1cccc(NCC2CC2)c1 + CO (methanol) → COC(O)c1cccc(NCC2CC2)c1                                         addition of methanol to the carbonyl group           -7.0                          5.6
Nc1ccc(C2C=COC=C2)cc1 + ClCl (chlorine) → Nc1ccc(C2(Cl)C=COC=C2)cc1 + Cl (hydrogen chloride)           chlorination of a saturated carbon                   -31.6                         -30.6
Nc1ccc(C2C=COC=C2)cc1 + BrBr (bromine) → Nc1ccc(C2C=COC(Br)C2Br)cc1                                    addition of bromine to the C=C bond                  -26.0                         -13.7
Nc1ccc(C2C=COC=C2)cc1 + O (water) → Nc1ccc(C2C=COCC2O)cc1                                              addition of water to the C=C bond                    -7.9                          3.7
Nc1ccc(C2C=COC=C2)cc1 + Br (hydrogen bromide) → Nc1ccc(C2C=COCC2Br)cc1                                 addition of hydrogen bromide to the C=C bond         -14.0                         -2.8
Nc1ccc(C2C=COC=C2)cc1 + O[N+](=O)[O-] (nitric acid) → Nc1ccc(C2C=COC=C2)cc1[N+](=O)[O-] + O (water)    nitration of the aromatic ring with nitric acid      -32.8                         -31.0
Nc1ccc(C2C=COC=C2)cc1 + O[N+](=O)[O-] (nitric acid) → Nc1ccc(C2C=COC=C2)c([N+](=O)[O-])c1 + O (water)  nitration of the aromatic ring with nitric acid      -28.6                         -26.7
Nc1ccc(C2C=COC=C2)cc1 + Cl (hydrogen chloride) → Nc1ccc(C2C=COCC2Cl)cc1                                addition of hydrogen chloride to the C=C bond        -12.0                         -0.9
Nc1ccc(C2C=COC=C2)cc1 + [H][H] (hydrogen) → Nc1ccc(C2C=COCC2)cc1                                       hydrogenation of the C=C bond                        -25.4                         -16.3